# Geometry (calculated, isolated molecules, Å, at the energy minimum)

25
C11H11NO2
H -0.767 -2.003 -0.847
C -0.586 1.483 0.507
H -3.956 1.240 0.553
H -0.179 0.238 -1.781
C 0.082 -1.501 -0.386
C -1.858 1.005 0.206
C 1.445 -1.896 -0.902
C 0.442 -0.082 -0.940
H -1.411 3.984 2.630
C -2.822 2.685 1.657
H -0.020 -1.515 0.697
N 3.383 -3.252 -1.340
C 1.775 -0.665 -1.327
H 3.914 -2.405 -1.392
C -0.429 2.557 1.383
H 2.638 -0.228 -1.810
O 0.568 0.960 0.000
C -1.542 3.152 1.952
C -2.970 1.616 0.787
H 3.872 -4.127 -1.283
C 2.081 -3.232 -0.943
H -1.996 0.166 -0.459
O 1.455 -4.236 -0.662
H -3.690 3.150 2.102
H 0.571 2.907 1.599

Structure: NC(=O)C1=C[C@H](Oc2ccccc2)C1

30
C9H16O5
H 0.440 -2.975 -0.405
H 0.175 -1.749 0.840
H -0.935 3.637 0.469
H -4.009 0.187 1.684
O -1.680 0.452 2.874
C 1.245 -1.038 -0.912
O 1.023 0.686 0.814
O -2.313 0.963 0.777
H 2.788 -0.170 0.327
H 0.031 2.284 2.609
C 0.398 1.826 0.546
O -1.142 3.444 1.393
H 0.231 0.183 -2.396
C 0.887 -2.120 0.103
H 2.550 -0.816 -2.637
H -0.759 -0.190 -0.984
C -3.323 -0.049 0.876
H 2.140 0.938 -0.910
H -3.835 -0.042 -0.079
C 2.276 -1.575 -1.902
H 3.183 -1.900 -1.390
H 1.775 -2.467 0.633
C -1.566 1.111 1.876
O 0.508 2.490 -0.452
C -0.006 -0.590 -1.664
C -0.536 2.221 1.681
H -2.866 -1.017 1.064
H -0.445 -1.438 -2.190
H 1.869 -2.431 -2.439
C 1.893 0.146 -0.206

Structure: COC(=O)[C@H](O)C(=O)OCC(C)(C)C

30
C8H12ClN5O3S
Cl -1.526 -0.905 -2.195
N -4.061 -1.852 1.460
N -0.736 0.223 0.135
H 2.218 -0.632 -0.569
N -3.043 -0.953 1.113
S -4.702 -4.412 0.861
C 2.414 1.536 -0.805
C 0.802 1.939 0.908
O -2.696 -2.838 0.019
H -0.285 -1.749 -0.399
C 0.614 0.476 0.469
H -1.413 0.554 0.809
H 0.677 2.779 -1.083
O 0.298 -1.289 2.055
N 2.979 1.682 -2.132
H -0.146 2.376 1.217
H 3.244 1.475 -0.097
H 1.913 3.550 -0.076
C 1.432 2.602 -0.312
C -2.290 -1.571 0.277
H 2.246 1.845 -2.812
C -1.096 -1.027 -0.416
N 1.080 -0.451 1.638
H 3.604 2.475 -2.172
H 1.495 1.973 1.746
C -3.805 -2.929 0.799
O 2.220 -0.289 2.037
H 1.010 0.124 -1.614
C 1.592 0.247 -0.700
H -4.036 -4.961 -0.159

Structure: N[C@H]1CC[C@](N[C@H](Cl)c2nnc(S)o2)([N+](=O)[O-])C1

30
C8H12ClN5O3S
C -1.826 -2.057 0.362
N 3.794 1.682 -0.706
C -3.153 -3.527 1.058
H 1.507 2.567 -2.402
Cl -1.424 -1.346 -2.183
C 0.060 1.709 -1.000
H 1.986 1.281 1.569
N -0.496 1.392 1.423
H 4.195 2.400 -1.292
N -1.141 -2.803 1.150
C 2.380 1.923 -0.488
H 0.366 -1.208 0.642
H -0.220 2.703 -0.655
H 1.632 0.815 -2.183
C 1.811 0.947 0.550
C 0.314 0.808 0.222
O -3.119 -2.442 0.244
S -4.675 -4.342 1.207
H -2.043 -0.064 -0.325
C -1.340 -0.886 -0.408
N -2.019 -3.791 1.617
H 2.276 2.938 -0.100
C 1.425 1.761 -1.675
O -0.222 2.531 1.760
H 3.931 0.798 -1.182
H -0.731 1.319 -1.637
N -0.030 -0.544 -0.008
H -4.174 -5.226 2.076
H 2.283 -0.027 0.420
O -1.348 0.690 1.943

Structure: N[C@H]1CC[C@](N[C@@H](Cl)c2nnc(S)o2)([N+](=O)[O-])C1